Conformers (calculated, isolated molecules, atoms numbered as in the SMILES, hydrogens last, from a machine-learned potential, ±0.1 kcal/mol)

**Cc1ccc([C@H](CCN)N=O)cc1**

{"conformer": "1", "shape": "C4-C5-C6-C7 -113°; C5-C6-C7-C8 60°; C6-C7-C8-N9 59°; C7-C8-N9-H24 -173°; C5-C6-N10-O11 -133°", "relative_energy_kcal_per_mol": 0.00}
{"conformer": "2", "shape": "C4-C5-C6-C7 -118°; C5-C6-C7-C8 -179°; C6-C7-C8-N9 -56°; C7-C8-N9-H24 79°; C5-C6-N10-O11 -132°", "relative_energy_kcal_per_mol": 0.44}
{"conformer": "3", "shape": "C4-C5-C6-C7 -124°; C5-C6-C7-C8 55°; C6-C7-C8-N9 58°; C7-C8-N9-H24 -77°; C5-C6-N10-O11 -125°", "relative_energy_kcal_per_mol": 0.60}
{"conformer": "4", "shape": "C4-C5-C6-C7 -119°; C5-C6-C7-C8 58°; C6-C7-C8-N9 60°; C7-C8-N9-H24 -66°; C5-C6-N10-O11 -131°", "relative_energy_kcal_per_mol": 0.80}
{"conformer": "5", "shape": "C4-C5-C6-C7 -122°; C5-C6-C7-C8 62°; C6-C7-C8-N9 179°; C7-C8-N9-H24 -69°; C5-C6-N10-O11 -124°", "relative_energy_kcal_per_mol": 0.89}

**Cc1ccc([C@H](C[N+](=O)[O-])N=O)cc1**

{"conformer": "1", "shape": "C4-C5-C6-C7 -116°; C5-C6-C7-N8 175°; C6-C7-N8-O9 160°; C5-C6-N11-O12 115°", "relative_energy_kcal_per_mol": 0.00}
{"conformer": "2", "shape": "C4-C5-C6-C7 -117°; C5-C6-C7-N8 176°; C6-C7-N8-O9 -24°; C5-C6-N11-O12 116°", "relative_energy_kcal_per_mol": 0.00}
{"conformer": "3", "shape": "C4-C5-C6-C7 69°; C5-C6-C7-N8 63°; C6-C7-N8-O9 57°; C5-C6-N11-O12 119°", "relative_energy_kcal_per_mol": 0.37}
{"conformer": "4", "shape": "C4-C5-C6-C7 -126°; C5-C6-C7-N8 176°; C6-C7-N8-O9 175°; C5-C6-N11-O12 -97°", "relative_energy_kcal_per_mol": 0.92}
{"conformer": "5", "shape": "C4-C5-C6-C7 -119°; C5-C6-C7-N8 60°; C6-C7-N8-O9 -127°; C5-C6-N11-O12 -114°", "relative_energy_kcal_per_mol": 1.31}